Computed reaction enthalpies from bond strengths (gas phase, 298.15 K, bond dissociation enthalpies in kJ/mol, ±3 kJ/mol):

CCOC(NO)c1nc(C#N)nc(Oc2cc(F)ncc2O)n1 + ClCl → Cl + CCOC(NO)c1nc(C#N)nc(Oc2cc(F)nc(Cl)c2O)n1; broken H-C in CCOC(NO)c1nc(C#N)nc(Oc2cc(F)ncc2O)n1 460.3, Cl-Cl in ClCl 242.0; formed H-Cl in Cl 431.1, C-Cl in CCOC(NO)c1nc(C#N)nc(Oc2cc(F)nc(Cl)c2O)n1 395.8; ΔH 702.3 - 826.9 = -124.6 kJ/mol